Reaction enthalpies from bond strengths (computed, gas phase, 298.15 K, bond dissociation enthalpies in kJ/mol, ±2 kJ/mol):

CC(C)(C)COC(=O)CC#N + F -> CC(C)(C)F + COC(=O)CC#N
Broken: C-C in CC(C)(C)COC(=O)CC#N 373, F-H in F 570
Formed: C-F in CC(C)(C)F 489, C-H in COC(=O)CC#N 420
ΔH = 943 - 909 = 34 kJ/mol

CN(C)C1NC1C1CCC1 + C -> CN(C)C + C1CC(C2CN2)C1
Broken: N-C in CN(C)C1NC1C1CCC1 373, C-H in C 438
Formed: N-C in CN(C)C 330, C-H in C1CC(C2CN2)C1 438
ΔH = 811 - 768 = 43 kJ/mol